Enthalpies of isomers of C8H14S2 (calculated, isolated molecules, 298.15 K, from a machine-learned potential, ±0.009 eV)

isomer: ΔH relative to the lowest isomer listed (eV)
C1CS[C@H]2CCCS[C@H]2C1: 0.135
C1CS[C@H]2CCCS[C@@H]2C1: 0.000